Reaction enthalpies from bond strengths (calculated, gas phase, 298.15 K, bond dissociation enthalpies in kcal/mol, machine-learned potential, ±0.5 kcal/mol):

CCC1CCCC1Br + C → CCC + BrC1CCCC1; broken C-C in CCC1CCCC1Br 83.0, C-H in C 104.7; formed C-C in CCC 89.0, C-H in BrC1CCCC1 93.7; ΔH 187.7 - 182.7 = 5.0 kcal/mol